Bond dissociation enthalpy by substituent (calculated, gas phase, 298.15 K, ±0.5 kcal/mol)

| substituent | molecule | product | bond dissociation enthalpy (kcal/mol) |
| --- | --- | --- | --- |
| cyclopropyl | O=C(N[SiH3])NC1CC1 | O=C([N]C1CC1)N[SiH3] + [H] | 97.6 |
| methyl | CNC(=O)N[SiH3] | C[N]C(=O)N[SiH3] + [H] | 103.1 |
| allyl | C=CCNC(=O)N[SiH3] | C=CC[N]C(=O)N[SiH3] + [H] | 104.3 |
| cyanomethyl | N#CCNC(=O)N[SiH3] | N#CC[N]C(=O)N[SiH3] + [H] | 104.4 |
| hydroxymethyl | O=C(N[SiH3])NCO | O=C([N]CO)N[SiH3] + [H] | 105.6 |
| methoxymethyl | COCNC(=O)N[SiH3] | COC[N]C(=O)N[SiH3] + [H] | 105.9 |
| H | NC(=O)N[SiH3] | [NH]C(=O)N[SiH3] + [H] | 109.1 |